# Calculated reaction energies (gas phase, 298.15 K, from a machine-learned potential, ±3 kJ/mol)

reaction                                                              type                              ΔH (kJ/mol)
CN(C)CNC(=O)CC=O + methylamine (CN) -> CN=CCC(=O)NCN(C)C + water (O)  imine formation with methylamine  -18
CN(C)CNC(=O)CCN + methane (C) -> CCCN + CN(C)CNC=O                    exchange of groups with methane   50